Computed conformers (gas phase, atoms numbered as in the SMILES, hydrogens last, ±0.004 eV)

O=Cc1ccc(C(F)(F)F)nc1

conformer	shape	energy above the lowest (eV)
1	O1-C2-C3-C4 1°; C5-C6-C7-F8 120°	0.000
2	O1-C2-C3-C4 -179°; C5-C6-C7-F8 48°	0.062

COc1cccc(C(=O)OCSC)c1

conformer	shape	energy above the lowest (eV)
1	C1-O2-C3-C4 -179°; C6-C7-C8-O9 -176°; C7-C8-O10-C11 -178°; C8-O10-C11-S12 100°; O10-C11-S12-C13 -76°	0.000
2	C1-O2-C3-C4 -180°; C6-C7-C8-O9 4°; C7-C8-O10-C11 -177°; C8-O10-C11-S12 101°; O10-C11-S12-C13 -76°	0.009
3	C1-O2-C3-C4 180°; C6-C7-C8-O9 -179°; C7-C8-O10-C11 178°; C8-O10-C11-S12 -178°; O10-C11-S12-C13 68°	0.024
4	C1-O2-C3-C4 0°; C6-C7-C8-O9 6°; C7-C8-O10-C11 -178°; C8-O10-C11-S12 104°; O10-C11-S12-C13 -72°	0.032
5	C1-O2-C3-C4 -179°; C6-C7-C8-O9 2°; C7-C8-O10-C11 179°; C8-O10-C11-S12 -176°; O10-C11-S12-C13 70°	0.035

C#C/C=C/[C@@H](C=O)CC(C)=O

conformer	shape	energy above the lowest (eV)
1	C3-C4-C5-C6 110°; C4-C5-C6-O7 112°; C4-C5-C8-C9 175°; C5-C8-C9-C10 159°	0.000
2	C3-C4-C5-C6 -24°; C4-C5-C6-O7 120°; C4-C5-C8-C9 169°; C5-C8-C9-C10 153°	0.026
3	C3-C4-C5-C6 122°; C4-C5-C6-O7 127°; C4-C5-C8-C9 76°; C5-C8-C9-C10 -164°	0.036
4	C3-C4-C5-C6 120°; C4-C5-C6-O7 171°; C4-C5-C8-C9 -65°; C5-C8-C9-C10 174°	0.042

C#C/C=C\[C@@H](C=O)CC(C)=O

conformer	shape	energy above the lowest (eV)
1	C3-C4-C5-C6 97°; C4-C5-C6-O7 120°; C4-C5-C8-C9 174°; C5-C8-C9-C10 152°	0.000
2	C3-C4-C5-C6 108°; C4-C5-C6-O7 111°; C4-C5-C8-C9 175°; C5-C8-C9-C10 163°	0.001
3	C3-C4-C5-C6 97°; C4-C5-C6-O7 143°; C4-C5-C8-C9 -68°; C5-C8-C9-C10 -163°	0.023
4	C3-C4-C5-C6 109°; C4-C5-C6-O7 155°; C4-C5-C8-C9 -65°; C5-C8-C9-C10 -178°	0.025
5	C3-C4-C5-C6 -48°; C4-C5-C6-O7 150°; C4-C5-C8-C9 68°; C5-C8-C9-C10 -175°	0.041